**Bond dissociation enthalpy by substituent (computed, gas phase, 298.15 K, machine-learned potential, ±2 kJ/mol)**

| substituent | molecule | product | bond dissociation enthalpy (kJ/mol) |
| --- | --- | --- | --- |
| methoxy | COc1ccnc(Cc2ccccc2)c1 | COc1[c]c(Cc2ccccc2)ncc1 + [H] | 472 |
| acetamido | CC(=O)Nc1ccnc(Cc2ccccc2)c1 | CC(=O)Nc1[c]c(Cc2ccccc2)ncc1 + [H] | 474 |
| methoxycarbonyl | COC(=O)c1ccnc(Cc2ccccc2)c1 | COC(=O)c1[c]c(Cc2ccccc2)ncc1 + [H] | 477 |
| trifluoromethyl | FC(F)(F)c1ccnc(Cc2ccccc2)c1 | FC(F)(F)c1[c]c(Cc2ccccc2)ncc1 + [H] | 479 |
| chloro | Clc1ccnc(Cc2ccccc2)c1 | Clc1[c]c(Cc2ccccc2)ncc1 + [H] | 480 |

| substituent | molecule | product | bond dissociation enthalpy (kJ/mol) |
| --- | --- | --- | --- |
| trimethylsilyl | Cc1ccc(CC(O)[Si](C)(C)C)cc1 | Cc1ccc([CH]C(O)[Si](C)(C)C)cc1 + [H] | 364 |
| H | Cc1ccc(CCO)cc1 | Cc1ccc([CH]CO)cc1 + [H] | 376 |
| ethyl | CCC(O)Cc1ccc(C)cc1 | CCC(O)[CH]c1ccc(C)cc1 + [H] | 377 |
| acetoxy | CC(=O)OC(O)Cc1ccc(C)cc1 | CC(=O)OC(O)[CH]c1ccc(C)cc1 + [H] | 378 |
| amino | Cc1ccc(CC(N)O)cc1 | Cc1ccc([CH]C(N)O)cc1 + [H] | 382 |

| substituent | molecule | product | bond dissociation enthalpy (kJ/mol) |
| --- | --- | --- | --- |
| ethyl | CCCS(N)(=O)=O | CCCS([NH])(=O)=O + [H] | 443 |
| silyl | NS(=O)(=O)C[SiH3] | [NH]S(=O)(=O)C[SiH3] + [H] | 443 |
| propargyl | C#CCCS(N)(=O)=O | C#CCCS([NH])(=O)=O + [H] | 444 |
| vinyl | C=CCS(N)(=O)=O | C=CCS([NH])(=O)=O + [H] | 445 |
| nitro | NS(=O)(=O)C[N+](=O)[O-] | [NH]S(=O)(=O)C[N+](=O)[O-] + [H] | 459 |